A relaxed molecule: computed positions (Å); atoms in the order of the SMILES, hydrogens last

atom x y z
F1 -6.123 -2.216 -3.424
C2 -4.874 -2.520 -3.712
F3 -4.724 -3.844 -3.623
F4 -4.633 -2.189 -4.981
O5 -4.077 -1.858 -2.852
C6 -2.717 -2.058 -3.021
C7 -1.853 -1.319 -2.324
C8 -0.424 -1.502 -2.451
C9 0.521 -0.796 -1.796
C10 0.285 0.266 -0.839
C11 1.277 0.943 -0.241
C12 1.071 2.039 0.757
C13 1.716 1.734 2.090
C14 2.622 2.620 2.668
C15 3.208 2.337 3.898
C16 2.894 1.160 4.565
C17 1.992 0.267 3.995
C18 1.410 0.552 2.766
H19 -2.433 -2.835 -3.717
H20 -2.251 -0.568 -1.655
H21 -0.099 -2.273 -3.140
H22 1.559 -1.036 -1.994
H23 -0.738 0.529 -0.597
H24 2.307 0.681 -0.468
H25 1.492 2.970 0.374
H26 0.000 2.204 0.892
H27 2.869 3.539 2.152
H28 3.910 3.035 4.332
H29 3.348 0.938 5.520
H30 1.744 -0.653 4.507
H31 0.716 -0.150 2.321

Bonds of each atom but hydrogen, with their lengths:
F1: C2 1.317
C2: F1 1.317, F3 1.335, F4 1.333, O5 1.346
F3: C2 1.335
F4: C2 1.333
O5: C2 1.346, C6 1.385
C6: O5 1.385, C7 1.334, H19 1.081
C7: C6 1.334, C8 1.446, H20 1.082
C8: C7 1.446, C9 1.349, H21 1.084
C9: C8 1.349, C10 1.449, H22 1.084
C10: C9 1.449, C11 1.342, H23 1.084
C11: C10 1.342, C12 1.497, H24 1.087
C12: C11 1.497, C13 1.512, H25 1.091, H26 1.092
C13: C12 1.512, C14 1.393, C18 1.396
C14: C13 1.393, C15 1.392, H27 1.083
C15: C14 1.392, C16 1.389, H28 1.081
C16: C15 1.389, C17 1.391, H29 1.080
C17: C16 1.391, C18 1.389, H30 1.082
C18: C13 1.396, C17 1.389, H31 1.083

Double bonds: C6=C7, C8=C9, C10=C11
Aromatic bonds: C13:C14, C13:C18, C14:C15, C15:C16, C16:C17, C17:C18

C6=C7 E: O5 and C8 on opposite sides
C8=C9 Z: C7 and C10 on the same side
C10=C11 E: C9 and C12 on opposite sides

SMILES: FC(F)(F)O/C=C/C=C\C=C\Cc1ccccc1